Enthalpies of isomers (calculated, isolated molecules, 298.15 K, machine-learned potential, ±0.2 kcal/mol)

C11H11FO2

isomer: ΔH relative to the lowest isomer listed (kcal/mol)
COC(=O)[C@H]1C[C@H]1c1ccc(F)cc1: 1.9
COC(=O)[C@H]1C[C@@H]1c1ccc(F)cc1: 0.0

C9H9NO4

O=[N+]([O-])CO/C=C\Oc1ccccc1: 0.0
O=[N+]([O-])CO/C=C/Oc1ccccc1: 1.7

C10H9NO3

C/C(=C/C=O)c1ccc([N+](=O)[O-])cc1: 0.0
C/C(=C\C=O)c1ccc([N+](=O)[O-])cc1: 0.1

C8H10N2S2

c1nc2c(s1)CS[C@H]1NCC[C@H]21: 4.6
c1nc2c(s1)CS[C@H]1NCC[C@@H]21: 0.0

C8H13F4NO2S

C[C@H]1CC[C@@H](S(=O)(=O)NC(F)(F)C(F)F)C1: 0.4
C[C@H]1CC[C@H](S(=O)(=O)NC(F)(F)C(F)F)C1: 0.0

C7H11NO2

C=CCN/C=C\CC(=O)O: 0.0
C=CCN/C=C/CC(=O)O: 1.6